Bond lengths and angles (computed, gas phase, atoms numbered as in the SMILES, hydrogens last)

CC(=O)O/C=C\C=O

bond    length (Å)
C1-C2   1.494
C2=O3   1.196
C2-O4   1.375
O4-C5   1.369
C5=C6   1.336
C6-C7   1.465
C7=O8   1.213
C1-H9   1.088
C1-H10  1.083
C1-H11  1.088
C5-H12  1.079
C6-H13  1.079
C7-H14  1.100

angle     value (degrees)
C1-C2-O3  127.0
C1-C2-O4  109.8
O3-C2-O4  123.2
C2-O4-C5  116.8
O4-C5-C6  120.6
C5-C6-C7  123.8
C6-C7-O8  122.7

COc1ccc(/C=C\C=O)cc1

bond     length (Å)
C1-O2    1.416
O2-C3    1.355
C3:C4    1.398
C4:C5    1.380
C5:C6    1.403
C6-C7    1.466
C7=C8    1.346
C8-C9    1.467
C9=O10   1.215
C6:C11   1.393
C11:C12  1.393
C12:C3   1.392
C1-H13   1.091
C1-H14   1.084
C1-H15   1.091
C4-H16   1.080
C5-H17   1.082
C7-H18   1.085
C8-H19   1.082
C9-H20   1.101
C11-H21  1.081
C12-H22  1.079

angle       value (degrees)
C1-O2-C3    117.0
O2-C3-C4    115.7
O2-C3-C12   124.5
C4-C3-C12   119.7
C3-C4-C5    120.0
C4-C5-C6    121.3
C5-C6-C7    119.3
C5-C6-C11   117.9
C7-C6-C11   122.8
C6-C7-C8    127.4
C7-C8-C9    125.0
C8-C9-O10   122.9
C6-C11-C12  121.5
C11-C12-C3  119.5